## Calculated geometry and vibrations (isolated molecules, Å, at the energy minimum)

### O=C(Cc1ccccc1)Cc1ccc(Cl)cc1, C15H13ClO

30
O=C(Cc1ccccc1)Cc1ccc(Cl)cc1 C15H13ClO
H 2.026 -0.400 -2.494
C -2.051 -0.227 2.256
H 0.105 0.362 -3.846
C 2.630 0.271 0.085
C -2.408 -0.935 -0.027
C -0.743 -0.690 2.189
O 2.430 -0.299 2.395
H -1.526 1.959 -2.891
C -0.681 1.630 -2.304
C 1.499 0.770 -0.777
C -0.250 -1.269 1.019
C 0.583 1.684 -0.254
C 1.192 -1.718 0.939
H 1.389 -2.496 1.676
H -1.210 2.808 -0.586
C -2.871 -0.350 1.142
C 2.126 -0.560 1.252
H 3.294 -0.361 -0.510
C 0.233 0.730 -2.838
H -3.060 -1.020 -0.883
H 3.214 1.092 0.498
C 1.316 0.302 -2.075
H 1.395 -2.110 -0.057
C -0.502 2.110 -1.009
H 0.713 2.049 0.758
H -0.724 -1.825 -0.997
Cl -4.498 0.243 1.213
H -2.432 0.228 3.158
H -0.092 -0.583 3.046
C -1.096 -1.392 -0.079

Frequencies (harmonic, cm-1): 22, 37, 53, 64, 83, 90, 144, 222, 245, 306, 319, 351, 375, 388, 409, 416, 464, 494, 525, 553, 624, 630, 641, 690, 712, 722, 755, 807, 826, 840, 843, 859, 870, 920, 936, 962, 981, 986, 988, 1007, 1018, 1036, 1050, 1090, 1114, 1120, 1130, 1173, 1191, 1199, 1200, 1217, 1224, 1265, 1290, 1310, 1319, 1336, 1347, 1364, 1441, 1469, 1477, 1488, 1530, 1532, 1621, 1632, 1644, 1652, 1763, 3043, 3056, 3113, 3115, 3167, 3170, 3183, 3186, 3188, 3195, 3207, 3211, 3212
Zero-point energy: 625 kJ/mol
Entropy at 298.15 K (vibrations below 60 cm^-1 counted as 60): 512.7 J/(mol K)
Rotational constants (GHz): 0.618, 0.348, 0.262

### O=C(Cc1cccs1)CC(F)(F)F, C8H7F3OS

20
O=C(Cc1cccs1)CC(F)(F)F C8H7F3OS
C 1.411 2.176 0.178
F 2.037 1.108 0.698
H -0.924 -2.486 2.739
H 1.060 -1.458 1.337
C 0.053 -1.579 0.968
F 1.316 3.085 1.152
C 0.108 0.902 -1.577
H 0.421 -1.052 -2.313
F 2.213 2.677 -0.765
H -0.517 1.368 0.439
C 0.506 -0.547 -1.352
O -0.182 1.318 -2.673
S -1.995 -1.519 -0.553
H -0.428 2.755 -0.677
C -2.191 -2.151 1.027
H -3.151 -2.516 1.348
C 0.050 1.829 -0.368
C -0.321 -1.208 -0.294
C -1.019 -2.126 1.726
H 1.551 -0.575 -1.039

Frequencies (harmonic, cm-1): 26, 30, 44, 73, 98, 140, 236, 288, 335, 348, 417, 458, 495, 535, 542, 569, 590, 634, 668, 714, 728, 763, 809, 847, 870, 871, 919, 945, 964, 1061, 1088, 1099, 1132, 1190, 1202, 1245, 1281, 1291, 1313, 1324, 1374, 1397, 1466, 1469, 1481, 1580, 1776, 3064, 3086, 3124, 3159, 3212, 3227, 3256
Zero-point energy: 364 kJ/mol
Entropy at 298.15 K (vibrations below 60 cm^-1 counted as 60): 463.4 J/(mol K)
Rotational constants (GHz): 1.250, 0.441, 0.372

### O=C(Cc1cccs1)CC1CC1, C10H12OS

24
O=C(Cc1cccs1)CC1CC1 C10H12OS
C 0.273 1.208 -1.303
H -0.662 2.683 -0.042
C -0.592 -1.857 0.760
C 0.659 -1.279 1.357
H 1.732 3.270 0.894
C -0.473 -1.719 2.248
C -0.886 0.564 -1.999
C -1.533 -0.949 0.010
S 1.881 0.656 -1.569
H 3.580 1.786 -0.236
C 1.541 2.514 0.150
H -1.774 1.175 -1.826
H -0.342 -2.615 2.835
H -1.062 -0.947 2.723
H -1.550 0.035 0.480
H -2.548 -1.354 0.034
C 2.520 1.753 -0.421
H -0.719 0.479 -3.071
C 0.250 2.197 -0.357
C -1.139 -0.833 -1.450
H 1.553 -1.882 1.339
H 0.823 -0.217 1.241
O -1.016 -1.813 -2.149
H -0.516 -2.855 0.351

Frequencies (harmonic, cm-1): 39, 52, 55, 81, 111, 158, 247, 282, 330, 365, 388, 486, 521, 556, 593, 640, 709, 713, 764, 777, 815, 827, 841, 865, 870, 897, 914, 948, 972, 1010, 1053, 1058, 1080, 1085, 1104, 1139, 1150, 1188, 1202, 1224, 1234, 1262, 1286, 1304, 1337, 1396, 1423, 1468, 1469, 1476, 1479, 1518, 1575, 1771, 3035, 3050, 3091, 3120, 3139, 3144, 3183, 3204, 3224, 3226, 3240, 3255
Zero-point energy: 515 kJ/mol
Entropy at 298.15 K (vibrations below 60 cm^-1 counted as 60): 452.9 J/(mol K)
Rotational constants (GHz): 1.139, 0.676, 0.539

### O=C(Cc1cccs1)CC1CCC1, C11H14OS

27
O=C(Cc1cccs1)CC1CCC1 C11H14OS
C 1.714 0.357 -1.898
H -2.424 0.625 0.014
H 1.211 3.562 1.562
S 3.242 0.832 0.417
H -0.858 -2.414 1.498
H 3.341 2.267 2.387
H -2.048 -1.514 -1.174
H 1.806 0.962 -2.798
C 1.953 1.180 -0.664
C -2.664 -1.187 1.368
C -1.368 -1.349 -0.339
C 0.060 -1.307 -0.830
H 0.335 -2.247 -1.321
O -0.580 0.246 -2.533
H -2.137 -3.264 0.607
C 2.775 2.080 1.491
C -1.718 -2.287 0.837
H -2.708 -1.029 2.443
H 0.324 2.587 -0.722
H -1.053 0.273 1.088
H 0.750 -1.181 0.008
H -3.674 -1.319 0.985
C 0.302 -0.202 -1.835
C 1.194 2.219 -0.199
C 1.668 2.739 1.037
C -1.875 -0.167 0.518
H 2.432 -0.463 -1.946

Frequencies (harmonic, cm-1): 13, 29, 38, 72, 99, 120, 172, 242, 265, 326, 346, 420, 485, 498, 562, 587, 617, 652, 708, 729, 760, 772, 794, 837, 854, 869, 890, 915, 921, 930, 938, 970, 989, 1045, 1064, 1094, 1107, 1124, 1143, 1179, 1204, 1217, 1230, 1259, 1260, 1268, 1276, 1280, 1296, 1318, 1349, 1393, 1414, 1458, 1474, 1475, 1484, 1491, 1518, 1574, 1770, 3014, 3045, 3051, 3054, 3060, 3069, 3084, 3113, 3118, 3119, 3133, 3209, 3226, 3256
Zero-point energy: 591 kJ/mol
Entropy at 298.15 K (vibrations below 60 cm^-1 counted as 60): 474.6 J/(mol K)
Rotational constants (GHz): 1.087, 0.441, 0.386

### O=C(Cc1ccncc1)CC1CC1, C11H13NO

26
O=C(Cc1ccncc1)CC1CC1 C11H13NO
H -0.102 1.993 -1.919
C -0.017 2.021 -0.831
H 2.863 0.248 2.373
H 1.547 0.286 -2.315
H 0.122 3.050 -0.507
C 2.548 0.281 1.339
N 3.200 -0.532 0.502
C -0.878 -1.621 0.966
C 2.822 -0.502 -0.777
H 0.059 -1.540 0.434
C -2.036 -2.261 0.245
H 1.024 1.755 1.680
O -1.890 2.134 0.641
H -1.864 -2.605 -0.765
C -1.811 0.153 -0.680
C 1.130 1.153 -0.387
H -0.784 -1.792 2.027
C -2.026 -0.781 0.484
H -2.753 0.328 -1.207
C -1.307 1.505 -0.213
H -1.110 -0.291 -1.389
H -2.698 -0.401 1.240
H 3.359 -1.161 -1.448
C 1.521 1.130 0.950
C 1.804 0.311 -1.264
H -2.722 -2.864 0.819

Frequencies (harmonic, cm-1): 27, 44, 49, 76, 104, 159, 224, 303, 334, 363, 383, 386, 484, 508, 585, 642, 678, 754, 776, 806, 809, 839, 841, 874, 888, 899, 951, 973, 982, 1005, 1008, 1014, 1052, 1080, 1088, 1093, 1114, 1141, 1157, 1202, 1218, 1227, 1235, 1243, 1259, 1270, 1307, 1336, 1371, 1424, 1446, 1469, 1477, 1477, 1518, 1531, 1610, 1645, 1771, 3032, 3055, 3084, 3125, 3140, 3145, 3170, 3174, 3185, 3189, 3192, 3227, 3240
Zero-point energy: 571 kJ/mol
Entropy at 298.15 K (vibrations below 60 cm^-1 counted as 60): 457.1 J/(mol K)
Rotational constants (GHz): 1.129, 0.637, 0.508

### O=C(O)CC(=O)COC(F)(F)F, C5H5F3O4

17
O=C(O)CC(=O)COC(F)(F)F C5H5F3O4
H 1.626 0.031 -1.079
O 0.062 1.193 -2.726
O -0.092 -1.162 0.360
F -0.819 -2.712 1.777
H -0.801 1.414 -3.101
C 1.232 0.972 -0.695
C 0.100 -0.151 1.356
H 0.536 -0.578 2.256
C -1.055 -2.054 0.638
C -0.069 1.264 -1.392
C 1.042 0.899 0.802
O 1.598 1.651 1.562
H -0.846 0.337 1.588
H 1.945 1.764 -0.917
O -1.100 1.548 -0.841
F -1.102 -2.927 -0.349
F -2.256 -1.487 0.762

Frequencies (harmonic, cm-1): 23, 30, 50, 83, 120, 137, 183, 238, 340, 414, 439, 450, 500, 514, 556, 625, 639, 655, 667, 691, 826, 892, 905, 962, 1025, 1108, 1166, 1182, 1205, 1256, 1268, 1287, 1310, 1328, 1406, 1413, 1448, 1487, 1794, 1815, 3074, 3079, 3138, 3140, 3766
Zero-point energy: 291 kJ/mol
Entropy at 298.15 K (vibrations below 60 cm^-1 counted as 60): 453.2 J/(mol K)
Rotational constants (GHz): 1.319, 0.630, 0.502